Calculated acidities (gas phase, 298.15 K, machine-learned potential, ±1.8 kJ/mol)

C=COCC(=C)c1ccc(N)cc1:

ion formed: atom, deprotonation enthalpy (kJ/mol)
C=COCC(=C)c1ccc([NH-])cc1: N, 1503

C#CCCB(C)C:

[C-]#CCCB(C)C: C, 1562

CB(C)CB(O)O:

CB(C)CB([O-])O: O, 1481

CB(C)CC#N:

CB(C)[CH-]C#N: C, 1425

CB(C)CC(=O)O:

CB(C)CC(=O)[O-]: O, 1442
CB(C)[CH-]C(=O)O: C, 1449

CB(C)CC(C)=O:

CB(C)[CH-]C(C)=O: C, 1452